Electron affinities of radicals, computed (isolated molecules, 298.15 K, from a machine-learned potential, ±0.5 kcal/mol)

radical	anion	electron affinity (kcal/mol)
[CH2]C(=O)c1ccc(N)nc1	[CH2-]C(=O)c1ccc(N)nc1	47.7
CC(=O)c1ccc([NH])nc1	CC(=O)c1ccc([NH-])nc1	62.8